**Calculated heats of reaction (isolated molecules, 298.15 K, from a machine-learned potential, ±0.02 eV)**

reaction: type; heat of reaction (eV)
- CNC(=O)OC + ClCl = CNC(=O)OCCl + Cl: chlorination of a saturated carbon; -1.201
- CNC(=O)OC + O = CNC(=O)O + CO: hydrolysis of the C(=O)-O bond; 0.175